# Computed conformers (isolated molecules, atoms numbered as in the SMILES, hydrogens last, machine-learned potential, ±0.1 kcal/mol)

## O=[N+]([O-])c1nsnc1/C=N/O

conformer  shape                                                     relative energy (kcal/mol)
1          O1-N2-C4-N5 89°; N7-C8-C9-N10 -180°; C9-N10-O11-H13 180°  0.00
2          O1-N2-C4-N5 19°; N7-C8-C9-N10 2°; C9-N10-O11-H13 -180°    0.96

## O=[N+]([O-])c1nsnc1/C=N\O

conformer  shape                                                     relative energy (kcal/mol)
1          O1-N2-C4-N5 135°; N7-C8-C9-N10 135°; C9-N10-O11-H13 178°  0.00
2          O1-N2-C4-N5 -12°; N7-C8-C9-N10 61°; C9-N10-O11-H13 178°   2.12